Geometry and vibrations of CC/C=C\c1ncc(F)nc1Cc1ncc(/C=C\OCC)nn1, C16H18FN5O (calculated, gas phase, Å, at the energy minimum)

Frequencies (harmonic, cm-1): 10, 12, 28, 33, 44, 53, 65, 72, 90, 98, 118, 130, 182, 200, 214, 237, 247, 254, 278, 299, 345, 351, 379, 388, 426, 443, 458, 466, 470, 535, 558, 580, 617, 627, 653, 677, 736, 742, 749, 777, 792, 798, 807, 824, 828, 849, 886, 903, 918, 935, 945, 956, 979, 1002, 1029, 1035, 1048, 1077, 1093, 1095, 1114, 1133, 1146, 1156, 1188, 1188, 1196, 1247, 1258, 1286, 1294, 1298, 1310, 1314, 1325, 1348, 1356, 1375, 1398, 1403, 1406, 1424, 1436, 1451, 1467, 1484, 1492, 1494, 1497, 1505, 1510, 1515, 1531, 1544, 1597, 1606, 1607, 1694, 1706, 3026, 3038, 3045, 3054, 3057, 3072, 3106, 3111, 3122, 3130, 3137, 3141, 3143, 3163, 3179, 3200, 3215, 3223
Zero-point energy: 854.7 kJ/mol
Entropy at 298.15 K (vibrations below 60 cm^-1 counted as 60): 659.4 J/(mol K)
Rotational constants (GHz): 0.588, 0.094, 0.090

41
CC/C=C\c1ncc(F)nc1Cc1ncc(/C=C\OCC)nn1
C 1.696 0.627 -4.995
H -0.761 1.132 -1.638
N 2.030 -1.562 -3.001
C 1.353 -0.433 -2.740
C 1.026 0.477 -3.843
C 2.938 -0.076 -5.445
H 3.489 -0.461 -4.591
H 0.155 1.101 -3.690
H 1.281 1.341 -5.700
H 2.028 -1.984 -5.872
H -2.252 0.280 2.565
C 1.887 -2.046 -0.708
H -5.076 -0.279 4.409
H 3.574 0.647 -5.959
H 0.771 1.990 -1.426
N 0.596 2.047 2.393
H -2.955 -0.506 6.603
C -4.559 -0.825 5.196
H 3.521 -1.689 -6.772
C -0.462 1.446 2.950
O -2.568 0.397 4.789
H -1.471 1.329 6.274
C -3.491 0.035 5.819
H 2.030 -0.877 -7.249
F 2.163 -2.873 0.298
C -0.095 1.252 0.364
C 0.187 1.129 -1.099
C 2.609 -1.227 -6.395
H -3.915 0.943 6.252
N 0.782 1.948 1.082
C 2.307 -2.373 -1.988
N 1.220 -0.962 -0.413
C -1.516 1.133 5.208
H -5.287 -1.118 5.950
N -1.196 0.651 0.837
H 2.852 -3.284 -2.187
H -4.122 -1.724 4.768
C -1.377 0.748 2.140
C 0.943 -0.137 -1.425
H 0.232 2.177 4.846
C -0.564 1.606 4.393